# Calculated electron affinities of radicals (isolated molecules, 298.15 K, ±1.9 kJ/mol)

radical,anion,electron affinity (kJ/mol)
CN(C)C=CC[NH],CN(C)C=CC[NH-],73
[NH]Nc1ccncc1,[NH-]Nc1ccncc1,96
C#Cc1ccc([NH])[nH]1,C#Cc1ccc([NH-])[nH]1,133
N[N]c1ccncc1,N[N-]c1ccncc1,161
C#CC1=CC=C(N)[N]1,C#Cc1ccc(N)[n-]1,180
O=C1[CH]C(F)CCN1,O=C1[CH-]C(F)CCN1,200
[C]#Cc1ccc(N)[nH]1,[C-]#Cc1ccc(N)[nH]1,236
O=C1CC(F)CC[N]1,O=C1CC(F)CC[N-]1,261
CC(C)c1ccc(C([NH])=O)cc1,CC(C)c1ccc(C([NH-])=O)cc1,290